C26H32: pieces of the diamond lattice with hydrogen on every open bond (machine-learned potential, ±0.1 kcal/mol), calculated:

isomer,length × width × height (Å),relative energy (kcal/mol)
A,6.6 × 6.6 × 6.6,0.0
B,9.3 × 5.7 × 4.3,5.9
C,7.9 × 6.9 × 4.9,7.6
D,9.4 × 5.6 × 4.8,9.5
E,7.2 × 6.8 × 5.9,12.0
F,7.2 × 7.0 × 6.0,13.0

Isomer A (Å):
atom,x,y,z
C,-0.864,0.889,2.675
C,-0.865,2.668,0.894
C,0.013,0.003,3.557
C,-0.000,1.778,1.784
C,0.011,3.555,0.010
C,0.898,-0.873,2.671
C,0.909,0.902,0.905
C,0.898,0.887,4.435
C,0.898,2.673,-0.868
C,0.909,2.656,2.662
C,0.894,4.432,0.897
C,1.787,-0.008,1.782
C,1.786,1.781,-0.004
C,1.787,1.778,3.571
C,1.786,3.567,1.785
C,2.677,-0.871,0.890
C,2.677,0.893,-0.869
C,2.665,0.901,2.661
C,2.664,2.658,0.906
C,2.676,2.669,4.436
C,2.676,4.431,2.675
C,3.562,0.007,0.007
C,3.574,1.780,1.783
C,3.561,3.554,3.559
C,4.439,0.891,0.892
C,4.438,2.669,2.674
H,-1.517,0.272,2.048
H,-1.510,1.519,3.296
H,-1.513,2.040,0.274
H,-1.516,3.286,1.522
H,-0.617,-0.630,4.187
H,-0.621,4.185,-0.620
H,0.279,-1.523,2.044
H,1.527,-1.522,3.290
H,0.274,0.267,0.269
H,0.278,1.515,5.084
H,1.526,0.268,5.085
H,0.281,2.048,-1.522
H,1.528,3.295,-1.512
H,0.273,3.290,3.298
H,0.274,5.078,1.527
H,1.520,5.084,0.279
H,2.048,-1.518,0.269
H,3.295,-1.524,1.516
H,2.050,0.274,-1.520
H,3.296,1.522,-1.517
H,3.301,0.265,3.295
H,3.299,3.295,0.271
H,2.046,3.289,5.083
H,3.294,2.042,5.087
H,2.047,5.079,3.295
H,3.295,5.081,2.048
H,4.193,-0.623,-0.625
H,4.192,4.185,4.190
H,5.089,0.272,1.519
H,5.087,1.520,0.273
H,5.087,2.041,3.293
H,5.088,3.289,2.047

---

Molecules with the same frame of different elements:

H28Si22: mean bond, hydrogen included 1.92 Å; length 11.7 Å. C11H28Si11: mean bond, hydrogen included 1.59 Å; length 9.5 Å. Ge11Si11H28: mean bond, hydrogen included 1.95 Å; length 11.8 Å. Ge22H28: mean bond, hydrogen included 1.99 Å; length 12.0 Å. C22H28: mean bond, hydrogen included 1.32 Å; length 7.9 Å.

---

- Ge26H32: mean bond, hydrogen included 2.00 Å, length 10.3 Å
- C16H32Si10: mean bond, hydrogen included 1.53 Å, length 8.1 Å
- C26H32: mean bond, hydrogen included 1.33 Å, length 6.7 Å
- H32Si26: mean bond, hydrogen included 1.94 Å, length 9.9 Å
- Ge16Si10H32: mean bond, hydrogen included 1.97 Å, length 10.1 Å